## Heats of reaction (calculated, gas phase, 298.15 K, from a machine-learned potential, ±3 kJ/mol)

reaction: ΔH (kJ/mol) | ΔG (kJ/mol)
- CC(C)C1NC(=O)NC1=O + ClCl -> CC(C)C1(Cl)NC(=O)NC1=O + Cl: -122.7 | -118.7
- CC(C)C1NC(=O)NC1=O + ClCl -> CC(C)(Cl)C1NC(=O)NC1=O + Cl: -136.6 | -131.9
- CN(C)C1NC(=O)NC1=O + ClCl -> CN(C)C1(Cl)NC(=O)NC1=O + Cl: -115.2 | -112.2
- CN(C)C1NC(=O)NC1=O + ClCl -> CN(CCl)C1NC(=O)NC1=O + Cl: -132.9 | -130.0
- COC1NC(=O)NC1=O + ClCl -> O=C1NC(=O)C(OCCl)N1 + Cl: -130.3 | -128.0
- COC1NC(=O)NC1=O + ClCl -> COC1(Cl)NC(=O)NC1=O + Cl: -126.4 | -124.1
- COc1ccc(C2NC(=O)NC2=O)cc1 + ClCl -> COc1ccc(C2NC(=O)NC2=O)cc1Cl + Cl: -114.0 | -111.8
- COc1ccc(C2NC(=O)NC2=O)cc1 + O[N+](=O)[O-] -> COc1ccc(C2NC(=O)NC2=O)cc1[N+](=O)[O-] + O: -100.6 | -94.4
- CP(C)C1NC(=O)NC1=O + ClCl -> CP(CCl)C1NC(=O)NC1=O + Cl: -105.8 | -103.8
- CP(C)C1NC(=O)NC1=O + ClCl -> CP(C)C1(Cl)NC(=O)NC1=O + Cl: -116.1 | -114.5
- CS(=O)(=O)C1NC(=O)NC1=O + ClCl -> O=C1NC(=O)C(S(=O)(=O)CCl)N1 + Cl: -92.4 | -89.5
- CS(=O)(=O)C1NC(=O)NC1=O + ClCl -> CS(=O)(=O)C1(Cl)NC(=O)NC1=O + Cl: -108.8 | -105.9
- CS(=O)C1NC(=O)NC1=O + ClCl -> CS(=O)C1(Cl)NC(=O)NC1=O + Cl: -106.5 | -104.2
- CS(=O)C1NC(=O)NC1=O + ClCl -> O=C1NC(=O)C(S(=O)CCl)N1 + Cl: -98.5 | -96.0
- CSC1NC(=O)NC1=O + ClCl -> O=C1NC(=O)C(SCCl)N1 + Cl: -109.6 | -107.3
- CSC1NC(=O)NC1=O + OO -> CS(=O)C1NC(=O)NC1=O + O: -215.5 | -209.0